Proton affinities of N=CCC1CO1, calculated (gas phase, 298.15 K, ±0.018 eV):

ion formed	atom	proton affinity (eV)
[NH2+]=CCC1CO1	N	9.606
N=CCC1C[OH+]1	O	8.448